## Enthalpies of isomers (computed, gas phase, 298.15 K)

### C6H13FOSi (±0.19 kcal/mol)

{"isomer": "C[Si](C)(C)O/C=C/CF", "delta_h_relative_to_the_lowest_isomer_listed_kcal_per_mol": 0.0}
{"isomer": "C[Si](C)(C)O/C=C\\CF", "delta_h_relative_to_the_lowest_isomer_listed_kcal_per_mol": 0.2}

### C7H16O3SSi (±0.5 kcal/mol)

{"isomer": "C[Si](C)(C)CC(=O)CS(C)(=O)=O", "delta_h_relative_to_the_lowest_isomer_listed_kcal_per_mol": 0.0}
{"isomer": "C[Si](C)(C)C/C(O)=C/S(C)(=O)=O", "delta_h_relative_to_the_lowest_isomer_listed_kcal_per_mol": 4.7}
{"isomer": "C[Si](C)(C)/C=C/[C@H](O)S(C)(=O)=O", "delta_h_relative_to_the_lowest_isomer_listed_kcal_per_mol": 18.1}
{"isomer": "C[Si](C)(C)[C@H]1C[C@]1(O)S(C)(=O)=O", "delta_h_relative_to_the_lowest_isomer_listed_kcal_per_mol": 20.9}
{"isomer": "C[Si](C)(C)/C=C/OCS(C)(=O)=O", "delta_h_relative_to_the_lowest_isomer_listed_kcal_per_mol": 27.0}
{"isomer": "C[Si](C)(C)CO/C=C/S(C)(=O)=O", "delta_h_relative_to_the_lowest_isomer_listed_kcal_per_mol": 28.4}

### C9H11NO (±0.2 kcal/mol)

{"isomer": "C=C(C)/C=C/[C@H](C=O)CC#N", "delta_h_relative_to_the_lowest_isomer_listed_kcal_per_mol": 0.0}
{"isomer": "C=C(C)/C=C\\[C@H](C=O)CC#N", "delta_h_relative_to_the_lowest_isomer_listed_kcal_per_mol": 3.0}

### C8H10O (±0.19 kcal/mol)

{"isomer": "CC#C/C(=C\\O)C1CC1", "delta_h_relative_to_the_lowest_isomer_listed_kcal_per_mol": 0.0}
{"isomer": "CC#C/C(=C/O)C1CC1", "delta_h_relative_to_the_lowest_isomer_listed_kcal_per_mol": 1.7}